Computed molecules in contact (isolated molecules, best geometry found, against the relaxed molecules far apart, from a machine-learned potential, ±0.4 kJ/mol):

| pair | binding energy (kJ/mol) | closest contact |
| --- | --- | --- |
| O=c1cccc[nH]1 with O=CC=O | 39.2 | H···O 2.00 Å |

18
O=c1cccc[nH]1 and O=CC=O, binding energy 39.2 kJ/mol
O -1.20 0.46 0.76
C -0.55 0.45 -0.29
C -0.84 1.26 -1.45
C -0.06 1.19 -2.57
C 1.05 0.30 -2.64
C 1.32 -0.47 -1.55
N 0.54 -0.38 -0.43
H -1.69 1.92 -1.38
H -0.30 1.81 -3.42
H 1.67 0.24 -3.52
H 2.13 -1.17 -1.51
H 0.74 -0.98 0.36
O 0.24 -2.03 1.99
C -0.59 -1.45 2.65
C -0.36 -0.06 3.20
O -1.07 0.37 4.08
H -1.54 -1.92 2.94
H 0.51 0.47 2.80